**Geometry of CC(=O)/C=C\[C@@H](C=O)c1ccccc1, C12H12O2 (calculated, gas phase, Å, at the energy minimum)**

Rotational constants (GHz): 0.922, 0.499, 0.369

26
CC(=O)/C=C\[C@@H](C=O)c1ccccc1 C12H12O2
H -2.63 0.43 -3.35
H 3.09 -0.79 -0.24
H 1.88 0.97 -1.25
H -4.09 -1.04 -2.00
C -3.22 -0.58 -1.56
H 0.20 1.10 1.30
C -2.92 -0.82 -0.22
O 1.07 3.29 -0.73
C -1.28 0.83 -1.74
H -1.54 -0.44 1.39
O 0.85 -0.87 2.17
C -2.40 0.24 -2.32
H -0.63 3.23 0.33
C 1.88 -1.08 1.55
C -0.97 0.59 -0.40
H -3.55 -1.46 0.37
C -1.79 -0.24 0.36
H 3.88 -1.55 2.16
H -0.64 1.47 -2.34
C 0.27 1.22 0.22
C 2.20 -0.43 0.26
H 2.60 -2.45 3.02
C 1.52 0.58 -0.31
C 2.92 -2.05 2.06
H 3.04 -2.86 1.34
C 0.24 2.70 -0.08